Reaction enthalpies from bond strengths, calculated (isolated molecules, 298.15 K, bond dissociation enthalpies in kJ/mol, from a machine-learned potential, ±2 kJ/mol)

CP(C)CC(O)C#N + ammonia (N) → N#CN + CP(C)CCO: ΔH 39 kJ/mol
  broken: C-C in CP(C)CC(O)C#N 471, N-H in ammonia (N) 449
  formed: C-N in N#CN 489, C-H in CP(C)CCO 392